## Geometry, calculated (gas phase, Å, at the energy minimum)

31
C15H9ClN4O2
H 2.0090 -0.0410 -4.1760
Cl -3.8619 5.3560 0.0980
C 1.5827 -3.7071 -1.3861
H -2.4274 3.2387 -1.1849
C 1.4733 -2.3420 -1.7484
C 1.7076 -0.4784 -3.2346
C -2.0690 3.3604 -0.1737
H -0.2502 -1.7150 2.2530
H 0.2283 2.0201 1.9385
H -2.5557 5.2311 2.6105
N 1.1702 0.3909 -2.3388
O -0.3227 -2.5074 2.8147
C -2.5984 4.3247 0.6725
C -1.1084 3.6400 2.4246
C 1.8718 -1.8169 -2.9980
C 0.6318 -3.1254 0.7233
N -0.5796 1.5797 -0.6451
N 0.3016 0.8187 -0.1950
C -0.5631 2.6702 1.5988
C 1.1621 -4.1033 -0.1470
C 0.7965 -0.0824 -1.1801
N 0.5098 -1.8524 0.4243
C -2.1292 4.4739 1.9697
H -0.7416 3.7564 3.4342
H 2.2999 -2.4638 -3.7506
C -1.0530 2.5375 0.2988
H 1.2168 -5.1260 0.1928
C 0.9279 -1.4507 -0.8015
C 0.1600 -3.5210 2.0974
O 0.2171 -4.6502 2.5013
H 1.9937 -4.4151 -2.0926

Structure: O=C(O)c1ccc2ccnc(/N=N/c3cccc(Cl)c3)c2n1

39
C10H20N4O5
C 1.9173 -0.5370 0.2289
N 2.0343 -0.5194 -1.1809
C -3.2062 -2.3584 -1.1910
H -0.0003 -1.4818 0.3103
C -0.2705 0.6731 0.2813
C 2.6317 0.6747 0.8194
H -3.5935 1.6381 0.3642
C 1.8962 1.9479 0.4343
O 3.9583 0.6336 0.3182
H 2.6322 0.5518 1.9061
H -2.3023 2.6780 0.9607
C -1.7382 0.6201 0.7167
O -2.2013 2.3281 -1.0124
H -3.3160 -2.9295 -0.2721
H -2.2553 1.5634 -1.6048
C 0.4749 -0.5863 0.7093
O 3.1037 -2.6117 0.0898
N 2.6186 -1.7964 0.8551
H 0.4042 -1.2404 -2.0602
H -1.7743 0.5961 1.8096
H 0.4824 -0.6739 1.7976
H 2.9990 -0.4593 -1.4676
H -2.5880 -2.9131 -1.8925
H -4.1840 -2.2233 -1.6484
C -2.5256 1.8632 0.2729
H 1.4470 -2.4212 -1.5203
H -2.6378 -1.2869 1.0140
H -0.0684 2.8087 0.5129
H 1.9681 2.0714 -0.6460
N 1.3729 -1.5053 -1.9469
H 0.3586 1.8791 1.9500
O 2.6092 -1.8948 2.0720
H 4.4474 1.3740 0.6809
O -2.2959 -0.2840 -1.9351
N -2.3924 -0.6256 0.3003
C -2.5890 -0.9998 -0.9815
C 0.4293 1.9032 0.8562
H -0.2424 0.7458 -0.8059
H 2.3961 2.7977 0.9047

Structure: CC(=O)N[C@H](CO)[C@H]1CC[C@H](O)[C@@](NN)([N+](=O)[O-])C1

39
C10H20N4O5
H -1.9250 2.8656 -1.1098
C 0.1048 0.5556 -0.1192
H 1.1505 0.5508 0.1948
N -0.5316 1.1866 2.1319
C 0.1225 -1.9138 -2.2888
O -2.3013 1.9852 -1.0188
C -2.1480 1.6105 0.3336
H 0.4481 1.0154 2.3259
H -3.7913 0.2868 0.1285
H 0.0584 0.8956 -1.1510
C 2.7298 -1.4472 -0.7474
N 1.6213 -2.0584 -0.2721
H 1.7433 -2.5998 0.5648
C -1.9919 -0.7834 -0.4114
H 4.7647 -2.0340 -0.6686
O 2.7449 -0.7215 -1.7345
H -2.0682 -0.4819 -1.4563
H -0.4814 -1.1244 1.0522
H 1.2510 -0.4465 -2.7180
N -1.0550 2.2002 2.9857
O -0.4908 3.7777 -0.1487
N 0.0217 2.9263 0.5621
H -0.8957 -2.2139 -2.5328
C -2.7536 0.2185 0.4534
C 3.9977 -1.7071 0.0281
O 1.0683 3.0860 1.1710
H 3.8817 -2.4490 0.8148
H 4.3278 -0.7674 0.4665
H -0.2265 -2.8826 -0.4701
C -0.6696 1.5332 0.7543
H 0.7958 -2.6802 -2.6881
O 0.3273 -0.6726 -2.9082
H -2.4430 -1.7740 -0.3138
H -2.6578 2.3084 0.9995
C 0.2417 -1.9370 -0.7611
H -1.3791 1.7566 3.8321
C -0.5210 -0.8383 -0.0046
H -2.7421 -0.0923 1.4977
H -0.3283 2.8663 3.2264

Structure: CC(=O)N[C@H](CO)[C@@H]1CC[C@H](O)[C@](NN)([N+](=O)[O-])C1

18
C8H6N2OS
H 0.6318 3.6998 -1.4429
C 0.6932 2.7601 -0.9214
N -2.2605 -3.2892 1.5927
H 2.2182 0.0484 0.2880
S -0.7039 2.0879 -0.1983
C -1.0313 -1.4731 0.1416
H -1.5555 -0.1892 -1.1995
O -1.9526 -0.9661 -0.7853
N 1.0577 -2.5352 -1.0731
C 0.1257 -2.1012 -0.5454
C 1.4924 0.8049 0.0298
C 0.1741 0.7239 0.3878
H 2.7748 2.2226 -1.0851
C -1.7350 -2.5076 0.9243
C 1.7913 1.9750 -0.7184
H 0.1720 -0.8523 1.8218
H -1.3796 -0.0242 1.6680
C -0.5128 -0.3844 1.1154

Structure: N#CC(O)(C#N)Cc1cccs1

27
C11H9NO6
H 2.5516 1.0648 -0.6037
O 0.5432 -2.1437 4.7104
C 0.5310 0.5777 -1.1612
H -1.9548 2.8918 -0.9021
O 0.1803 -3.1350 2.4271
O 2.0099 0.7282 1.7677
C -1.3998 2.0319 -1.2418
C 0.9222 -1.4076 3.8252
N -3.2296 1.5729 -2.8191
H 0.2600 2.3099 0.0803
C 1.8622 0.2252 -0.5421
O -3.8141 2.5390 -2.3530
C 0.7408 -1.9331 2.4046
O -3.6501 0.8711 -3.7265
H 0.5101 -1.0780 -2.5274
H 0.7967 -1.9879 0.3428
O 1.4515 -0.2377 4.0358
H 1.6998 0.2128 3.1737
C -0.1662 1.6985 -0.7040
C -1.9226 1.2281 -2.2440
C -0.0250 -0.2100 -2.1668
C 1.6702 -0.1022 0.9232
H 2.2951 -0.6321 -1.0565
C 1.0501 -1.3835 1.2039
C -1.2579 0.1114 -2.7208
H 0.0477 -3.3296 3.3774
H -1.7023 -0.4828 -3.5032

Structure: O=C(/C=C(/O)C(=O)O)Cc1ccc([N+](=O)[O-])cc1

12
CH8SSi2
H -0.8008 1.5846 -2.5734
Si 0.1550 0.9098 -1.6696
S 1.6322 -1.3025 1.0058
H 0.6940 0.6842 1.8401
C 0.2431 -0.2681 1.5592
H -0.2179 -0.6922 2.4494
Si -0.9741 -0.0004 0.1539
H 0.9015 -2.2773 0.4505
H 0.8757 -0.1253 -2.4340
H -2.0738 0.8881 0.5961
H 1.1236 1.9135 -1.1790
H -1.5586 -1.3143 -0.1990

Structure: [SiH3][SiH2]CS